Computed enthalpies of homolysis (isolated molecules, 298.15 K, ±1.9 kJ/mol)

CC(C)C=CCF

bond: radicals formed; enthalpy of homolysis (kJ/mol)
C-C: [CH3] + C[CH]C=CCF; 309.8
C-C: C[CH]C + [CH]=CCF; 419.0
C-C: [CH]=CC(C)C + [CH2]F; 428.6
C-F: [CH2]C=CC(C)C + [F]; 408.9
C-H: [CH2]C(C)C=CCF + [H]; 427.2
C-H: C[C](C)C=CCF + [H]; 346.8
C-H: CC(C)[C]=CCF + [H]; 454.5
C-H: CC(C)C=[C]CF + [H]; 461.4
C-H: CC(C)C=C[CH]F + [H]; 354.9

COC1CC(F)CO1

C-O: [CH3] + [O]C1CC(F)CO1; 356.1
C-O: C[O] + FC1C[CH]OC1; 378.2
C-F: COC1C[CH]CO1 + [F]; 472.1
C-H: [CH2]OC1CC(F)CO1 + [H]; 406.9
C-H: CO[C]1CC(F)CO1 + [H]; 407.2
C-H: COC1[CH]C(F)CO1 + [H]; 425.1
C-H: COC1C[C](F)CO1 + [H]; 422.1
C-H: COC1CC(F)[CH]O1 + [H]; 395.9